Computed positions (Å), displacements from the relaxed shape (Å), forces (eV/Å, ±0.009) and work on the way back, half of force times distance (eV), distorted molecules. Atoms in the order of the SMILES, hydrogens last

## C=C[C@@H](S)O/C=C/C1CC1

atom x y z dx dy dz Fx Fy Fz work
C1 -0.543 -3.614 0.711 0.129 0.128 -0.191 12.514 -16.569 32.383 3.346
C2 -0.972 -3.207 -0.167 0.111 -0.135 0.005 -12.651 17.317 -25.313 1.934
C3 -1.093 -1.550 -0.503 -0.053 0.035 -0.195 0.918 -2.472 5.235 0.578
S4 -2.890 -0.885 -0.581 -0.161 0.047 -0.011 1.672 -1.704 1.011 0.180
O5 -0.253 -1.126 0.788 0.147 -0.093 -0.022 -1.913 1.441 -2.956 0.175
C6 0.079 0.180 0.664 0.019 -0.065 -0.040 0.627 0.047 3.226 0.060
C7 -0.143 1.104 -0.209 -0.090 0.022 0.121 -2.961 -0.682 -5.336 0.197
C8 0.331 2.448 -0.318 -0.199 0.004 -0.004 6.419 1.253 0.450 0.637
C9 1.857 2.724 0.467 0.100 -0.043 -0.022 -3.674 0.123 -3.224 0.151
C10 1.821 2.735 -1.255 -0.019 0.024 -0.244 -2.867 -9.016 9.934 1.293
H11 -0.751 -4.900 1.073 -0.006 -0.081 0.140 0.888 3.367 -1.570 0.249
H12 -0.199 -3.183 1.811 0.060 0.047 0.054 -0.479 -0.529 -3.541 0.122
H13 -1.518 -3.462 -0.947 -0.018 0.126 0.080 -1.987 -2.788 -3.260 0.288
H14 -0.359 -1.473 -1.266 0.142 -0.165 -0.047 -0.328 1.034 -1.334 0.077
H15 -3.449 -1.753 0.412 -0.149 -0.033 0.065 1.055 0.994 -1.332 0.138
H16 0.421 0.699 1.538 -0.145 0.168 -0.077 0.906 -1.002 1.193 0.196
H17 -0.768 0.764 -1.096 -0.167 -0.040 0.124 0.774 0.586 0.713 0.032
H18 -0.291 3.332 -0.311 -0.097 0.087 0.083 -0.114 -0.199 -0.180 0.011
H19 2.160 1.850 1.083 -0.070 -0.120 0.041 0.160 0.860 -0.984 0.077
H20 1.774 3.697 0.930 -0.030 -0.038 -0.033 0.530 -0.106 0.147 0.008
H21 1.802 3.578 -1.604 -0.147 -0.059 -0.050 0.380 8.719 -4.015 0.185
H22 2.419 1.895 -1.463 0.076 0.036 -0.020 0.130 -0.673 -1.247 -0.005

Sum of the work: 9.930 eV. Energy above the relaxed shape: 9.929 eV

## C=CCSC(=O)Cc1ccc(Cl)cc1

atom x y z dx dy dz Fx Fy Fz work
C1 -2.243 1.699 3.148 0.000 0.000 0.000 0.073 -0.029 -0.017 0.000
C2 -1.059 1.411 2.609 0.000 0.000 0.000 -0.050 0.000 0.062 0.000
C3 -0.083 0.468 3.231 0.000 0.000 0.000 0.003 0.059 -0.105 0.000
S4 0.184 -1.003 2.202 0.000 0.000 0.000 0.018 -0.151 -0.185 0.000
C5 1.348 -0.337 1.049 0.000 0.000 0.000 1.168 -0.193 -0.665 0.000
O6 1.805 0.777 1.126 0.000 0.000 0.000 -0.180 0.208 0.170 0.000
C7 1.805 -1.284 -0.105 0.128 0.010 -0.023 -9.441 -1.421 1.820 0.632
C8 0.895 -0.904 -1.311 0.000 0.000 0.000 1.293 0.058 0.318 0.000
C9 1.349 0.123 -2.137 0.000 0.000 0.000 -0.139 0.035 -0.142 0.000
C10 0.616 0.515 -3.251 0.000 0.000 0.000 0.016 0.041 0.023 0.000
C11 -0.584 -0.124 -3.530 0.000 0.000 0.000 -0.009 -0.002 -0.023 0.000
Cl12 -1.501 0.357 -4.918 0.000 0.000 0.000 0.004 -0.005 0.005 0.000
C13 -1.060 -1.143 -2.718 0.000 0.000 0.000 0.027 0.059 0.052 0.000
C14 -0.316 -1.527 -1.608 0.000 0.000 0.000 0.168 -0.090 0.266 0.000
H15 -2.924 2.385 2.669 0.000 0.000 0.000 -0.022 0.022 -0.010 0.000
H16 -2.558 1.253 4.082 0.000 0.000 0.000 -0.001 0.003 0.003 0.000
H17 -0.756 1.862 1.673 0.000 0.000 0.000 0.010 0.001 -0.011 0.000
H18 0.895 0.928 3.358 0.000 0.000 0.000 0.008 0.008 0.001 0.000
H19 -0.440 0.100 4.191 0.000 0.000 0.000 -0.007 -0.030 0.000 0.000
H20 1.440 -2.315 0.213 0.000 0.000 0.000 1.018 0.975 -0.438 0.000
H21 2.748 -1.216 -0.268 0.000 0.000 0.000 6.055 0.483 -1.089 0.000
H22 2.280 0.623 -1.906 0.000 0.000 0.000 -0.012 -0.005 -0.020 0.000
H23 0.969 1.306 -3.896 0.000 0.000 0.000 -0.004 0.018 -0.017 0.000
H24 -1.997 -1.626 -2.952 0.000 0.000 0.000 0.003 -0.006 0.008 0.000
H25 -0.684 -2.317 -0.969 0.000 0.000 0.000 -0.002 -0.037 -0.005 0.000

Sum of the work: 0.632 eV. Energy above the relaxed shape: 0.577 eV